# Calculated electron affinities of radicals (isolated molecules, 298.15 K, machine-learned potential, ±2 kJ/mol)

radical	anion	electron affinity (kJ/mol)
C#CCNC(=O)[CH]OC	C#CCNC(=O)[CH-]OC	121
C=CC1CCC[C](C=O)C1	C=CC1CCC[C-](C=O)C1	163
CC(C)C[N]c1ccccc1	CC(C)C[N-]c1ccccc1	163
[CH2]C(=O)OCOC(=O)OCC(C)C	[CH2-]C(=O)OCOC(=O)OCC(C)C	207
CC(=O)C1CCC(O)C[C]1C=O	CC(=O)C1CCC(O)C[C-]1C=O	217
[CH2]C(=O)C1CCC(O)CC1C=O	[CH2-]C(=O)C1CCC(O)CC1C=O	224
CS(=O)(=O)[C]1CCN(C(N)=O)C1	CS(=O)(=O)[C-]1CCN(C(N)=O)C1	224
CC(=O)C1CCC([O])CC1C=O	CC(=O)C1CCC([O-])CC1C=O	242
[CH2]C(=O)Oc1ccnc(C(C)C)n1	[CH2-]C(=O)Oc1ccnc(C(C)C)n1	250
[CH2]S(=O)(=O)C1CCN(C(N)=O)C1	[CH2-]S(=O)(=O)C1CCN(C(N)=O)C1	257
C#CC[N]C(=O)COC	C#CC[N-]C(=O)COC	301
CS(=O)(=O)C1CCN(C([NH])=O)C1	CS(=O)(=O)C1CCN(C([NH-])=O)C1	306
[C]#CCNC(=O)COC	[C-]#CCNC(=O)COC	323